Distorted molecules: calculated positions (Å), relaxed positions (Å), forces (meV/Å, ±9) and work on the way back, half of force times distance (meV); atoms in the order of the SMILES, hydrogens last

**Cc1ccc(C[SiH3])cc1**

Positions:
C1 1.737 3.023 0.179
C2 0.799 1.853 0.111
C3 0.526 1.209 -1.114
C4 -0.299 0.163 -1.242
C5 -0.856 -0.494 -0.080
C6 -1.560 -1.782 -0.147
Si7 -0.559 -3.221 -0.040
C8 -0.534 0.106 1.127
C9 0.249 1.149 1.287
H10 2.771 2.790 0.227
H11 1.528 3.689 -0.714
H12 1.496 3.628 1.101
H13 0.781 1.659 -2.042
H14 -0.547 -0.346 -2.222
H15 -2.434 -1.807 0.548
H16 -2.291 -1.811 -1.107
H17 0.217 -3.287 1.202
H18 0.480 -3.219 -1.164
H19 -1.311 -4.498 -0.092
H20 -0.904 -0.348 2.042
H21 0.537 1.663 2.170

Relaxed positions:
C1 1.680 3.038 0.157
C2 0.804 1.819 0.076
C3 0.504 1.230 -1.151
C4 -0.284 0.089 -1.226
C5 -0.805 -0.502 -0.074
C6 -1.626 -1.759 -0.151
Si7 -0.532 -3.282 -0.052
C8 -0.504 0.086 1.155
C9 0.285 1.228 1.226
H10 2.730 2.758 0.239
H11 1.573 3.657 -0.733
H12 1.431 3.643 1.027
H13 0.885 1.674 -2.061
H14 -0.504 -0.347 -2.192
H15 -2.351 -1.795 0.664
H16 -2.189 -1.792 -1.084
H17 0.205 -3.281 1.227
H18 0.437 -3.270 -1.165
H19 -1.343 -4.516 -0.136
H20 -0.895 -0.351 2.065
H21 0.496 1.670 2.193

Forces:
C1 -2180 1775 205
C2 -412 -2708 799
C3 425 2536 377
C4 -2568 -4352 538
C5 1560 1780 -1672
C6 -5157 1597 -1922
Si7 2230 -2374 -630
C8 -2058 -3117 1370
C9 3358 5156 -3074
H10 877 -471 -131
H11 482 -677 1024
H12 292 -480 -907
H13 806 551 -533
H14 504 1003 1039
H15 938 -38 323
H16 2083 -72 1427
H17 42 184 264
H18 -635 -1 532
H19 -137 181 -121
H20 -165 -178 -83
H21 -282 -293 1176

Work:
C1 73
C2 31
C3 15
C4 146
C5 28
C6 192
Si7 106
C8 19
C9 358
H10 -11
H11 12
H12 20
H13 51
H14 26
H15 57
H16 122
H17 4
H18 13
H19 3
H20 -1
H21 18

Sum of the work: 1284 meV. Energy above the relaxed shape: 1298 meV

**N=C([SiH3])CC(F)F**

Positions:
N1 1.662 -0.694 -0.756
C2 0.628 -0.043 -0.486
Si3 -0.734 0.260 -1.784
C4 0.484 0.515 0.913
C5 -0.247 -0.415 1.790
F6 -1.438 -0.636 1.321
F7 -0.357 0.126 3.036
H8 1.671 -1.009 -1.705
H9 -1.151 1.711 -1.799
H10 -1.932 -0.503 -1.476
H11 -0.154 -0.091 -3.110
H12 1.480 0.705 1.302
H13 -0.079 1.453 0.930
H14 0.248 -1.371 1.839

Relaxed positions:
N1 1.673 -0.692 -0.752
C2 0.614 -0.013 -0.505
Si3 -0.745 0.290 -1.790
C4 0.485 0.539 0.899
C5 -0.249 -0.428 1.790
F6 -1.514 -0.625 1.320
F7 -0.369 0.091 3.038
H8 1.673 -1.035 -1.712
H9 -1.098 1.722 -1.796
H10 -1.944 -0.509 -1.489
H11 -0.180 -0.108 -3.093
H12 1.482 0.686 1.311
H13 -0.060 1.484 0.916
H14 0.235 -1.399 1.866

Forces:
N1 1700 -723 471
C2 -1857 1138 23
Si3 121 857 -152
C4 465 993 -540
C5 1990 -199 914
F6 -2735 -244 -734
F7 -84 -172 18
H8 22 -313 -746
H9 256 -493 37
H10 -239 -323 1
H11 -108 -50 253
H12 30 -87 139
H13 83 9 -179
H14 354 -393 495

Work:
N1 10
C2 30
Si3 13
C4 16
C5 -1
F6 103
F7 4
H8 7
H9 4
H10 2
H11 4
H12 1
H13 2
H14 10

Sum of the work: 205 meV. Energy above the relaxed shape: 197 meV

**C[S@](=O)NC(=O)NCO**

Positions:
C1 0.638 0.467 -3.125
S2 0.492 -0.493 -1.555
O3 -0.732 -1.313 -1.741
N4 0.161 0.852 -0.649
C5 0.078 0.650 0.679
O6 0.277 1.557 1.489
N7 -0.526 -0.569 1.095
C8 -0.785 -0.691 2.470
O9 0.350 -0.834 3.162
H10 1.570 1.086 -3.024
H11 -0.183 1.032 -3.224
H12 0.832 -0.310 -3.958
H13 0.757 1.664 -0.846
H14 -0.893 -1.151 0.328
H15 -1.458 -0.098 2.984
H16 -1.284 -1.708 2.563
H17 0.769 0.024 3.226

Relaxed positions:
C1 0.685 0.467 -3.112
S2 0.537 -0.522 -1.628
O3 -0.701 -1.303 -1.756
N4 0.145 0.828 -0.645
C5 -0.025 0.636 0.737
O6 0.299 1.499 1.536
N7 -0.582 -0.540 1.091
C8 -0.784 -0.800 2.501
O9 0.420 -0.893 3.208
H10 1.536 1.140 -3.022
H11 -0.248 1.006 -3.254
H12 0.853 -0.235 -3.924
H13 0.682 1.666 -0.825
H14 -0.920 -1.172 0.383
H15 -1.412 -0.012 2.916
H16 -1.288 -1.757 2.588
H17 0.800 -0.009 3.204

Forces:
C1 4651 -3011 220
S2 290 -1590 -2764
O3 369 678 533
N4 575 1288 -988
C5 -2780 -458 3891
O6 603 -811 -646
N7 1001 2740 -3101
C8 -1368 -4892 -471
O9 2515 33 1793
H10 -848 -442 -189
H11 -3044 1853 -576
H12 -603 1321 1393
H13 -463 -316 -70
H14 -36 131 1074
H15 -1329 2367 91
H16 356 929 -227
H17 114 180 40

Work:
C1 111
S2 130
O3 5
N4 -22
C5 259
O6 15
N7 18
C8 259
O9 128
H10 2
H11 83
H12 67
H13 16
H14 29
H15 68
H16 -26
H17 -2

Sum of the work: 1141 meV. Energy above the relaxed shape: 1153 meV